# Reaction enthalpies from bond strengths (computed, gas phase, 298.15 K, bond dissociation enthalpies in kJ/mol, ±2 kJ/mol)

C=CN1CC(Cl)CC1=O + hydrogen peroxide, OO → water, O + C=C(O)N1CC(Cl)CC1=O: ΔH -296.0 kJ/mol
  broken: H-C in C=CN1CC(Cl)CC1=O 467.5, O-O in hydrogen peroxide, OO 209.5
  formed: H-O in water, O 496.4, C-O in C=C(O)N1CC(Cl)CC1=O 476.6

C#CC1CCC(N(C)C)C(C(C)C)C1 + hydrogen fluoride, F → CC(C)F + C#CC1CCC(N(C)C)CC1: ΔH 32.1 kJ/mol
  broken: C-C in C#CC1CCC(N(C)C)C(C(C)C)C1 356.8, F-H in hydrogen fluoride, F 570.3
  formed: C-F in CC(C)F 482.4, C-H in C#CC1CCC(N(C)C)CC1 412.6